**Geometry (calculated, gas phase, Å, at the energy minimum)**

**O=C(N[C@H]1CO[C@@H]2CCCC[C@H]3SCOC[C@]23C1)c1cc[nH]n1, C16H23N3O3S**

Rotational constants (GHz): 0.442, 0.121, 0.114

46
O=C(N[C@H]1CO[C@@H]2CCCC[C@H]3SCOC[C@]23C1)c1cc[nH]n1 C16H23N3O3S
O 3.426 1.754 1.386
C 3.325 0.538 1.345
N 2.229 -0.112 0.892
C 1.057 0.600 0.431
C 1.264 1.077 -1.008
O 0.082 1.629 -1.564
C -0.953 0.656 -1.558
C -2.052 1.044 -2.537
C -2.585 -0.191 -3.270
C -3.354 -1.212 -2.427
C -2.698 -1.654 -1.113
C -2.659 -0.499 -0.111
S -3.053 -1.040 1.578
C -3.158 0.657 2.220
O -2.001 1.419 2.012
C -1.743 1.664 0.636
C -1.387 0.370 -0.111
C -0.175 -0.291 0.560
C 4.425 -0.346 1.804
C 5.669 0.060 2.323
C 6.324 -1.116 2.595
N 5.482 -2.116 2.241
N 4.317 -1.673 1.756
H 2.249 -1.119 0.897
H 0.948 1.476 1.070
H 2.028 1.849 -1.038
H 1.592 0.224 -1.618
H -0.511 -0.278 -1.938
H -1.605 1.720 -3.266
H -2.860 1.592 -2.049
H -1.731 -0.689 -3.738
H -3.236 0.130 -4.086
H -3.538 -2.092 -3.046
H -4.337 -0.803 -2.177
H -3.294 -2.467 -0.695
H -1.699 -2.061 -1.286
H -3.487 0.167 -0.376
H -4.017 1.140 1.741
H -3.320 0.590 3.291
H -2.625 2.126 0.175
H -0.931 2.383 0.604
H 0.018 -1.251 0.067
H -0.369 -0.494 1.610
H 6.010 1.067 2.469
H 7.299 -1.321 3.001
H 5.638 -3.105 2.308

**O=C(N[C@H]1CO[C@@H]2CCOC[C@@H]2C1)c1csnc1S(=O)(=O)NCO, C13H19N3O6S2**

Rotational constants (GHz): 0.347, 0.114, 0.092

43
O=C(N[C@H]1CO[C@@H]2CCOC[C@@H]2C1)c1csnc1S(=O)(=O)NCO C13H19N3O6S2
O -1.393 0.403 -3.182
C -0.619 -0.191 -2.444
N -0.444 0.117 -1.149
C -1.148 1.235 -0.539
C -2.638 0.896 -0.344
O -3.176 1.634 0.733
C -2.664 1.231 2.002
C -2.781 2.449 2.904
C -2.016 2.257 4.198
O -0.653 1.982 3.930
C -0.532 0.747 3.256
C -1.213 0.736 1.893
C -0.512 1.555 0.818
C 0.174 -1.343 -2.990
C -0.263 -1.966 -4.133
S 0.795 -3.211 -4.557
N 1.831 -2.969 -3.306
C 1.386 -1.971 -2.572
S 2.411 -1.486 -1.199
O 2.984 -0.226 -1.547
O 1.614 -1.636 -0.019
N 3.599 -2.547 -1.130
C 4.753 -2.430 -2.013
O 5.779 -1.669 -1.455
H 0.138 -0.467 -0.566
H -1.061 2.082 -1.218
H -3.211 1.158 -1.228
H -2.746 -0.182 -0.174
H -3.288 0.418 2.396
H -3.834 2.656 3.100
H -2.370 3.310 2.377
H -2.444 1.435 4.789
H -2.038 3.159 4.804
H 0.534 0.553 3.144
H -0.961 -0.047 3.882
H -1.220 -0.311 1.571
H 0.558 1.338 0.787
H -0.617 2.618 1.031
H -1.146 -1.702 -4.693
H 3.413 -3.402 -0.633
H 5.144 -3.429 -2.173
H 4.417 -2.020 -2.964
H 5.460 -0.764 -1.386

**O=C(N[C@H]1COC[C@@H]1/N=C/Oc1cn[nH]c1)c1csnn1, C11H12N6O3S**

Rotational constants (GHz): 0.793, 0.103, 0.095

33
O=C(N[C@H]1COC[C@@H]1/N=C/Oc1cn[nH]c1)c1csnn1 C11H12N6O3S
O 1.007 -1.644 -2.077
C 0.369 -0.844 -2.747
N -0.100 0.328 -2.277
C 0.104 0.706 -0.895
C -0.398 2.117 -0.673
O -1.811 1.978 -0.668
C -2.117 0.754 0.007
C -0.827 -0.087 0.039
N -0.259 -0.097 1.376
C 0.113 -1.227 1.798
O 0.685 -1.452 2.990
C 0.937 -0.427 3.866
C 1.590 -0.660 5.089
N 1.723 0.467 5.777
N 1.161 1.402 5.000
C 0.668 0.925 3.831
C 0.058 -1.107 -4.178
C 0.457 -2.217 -4.874
S -0.129 -2.070 -6.441
N -0.866 -0.586 -6.132
N -0.676 -0.224 -4.914
H -0.685 0.887 -2.878
H 1.146 0.551 -0.625
H -0.128 2.812 -1.465
H -0.031 2.491 0.286
H -2.919 0.267 -0.544
H -2.447 0.957 1.027
H -0.981 -1.096 -0.351
H 0.022 -2.164 1.253
H 1.959 -1.592 5.479
H 1.147 2.352 5.317
H 0.186 1.542 3.100
H 1.041 -3.040 -4.499

**O=C(N[C@H]1COC[C@@H]1/N=C\Oc1cn[nH]c1)c1csnn1, C11H12N6O3S**

Rotational constants (GHz): 0.268, 0.254, 0.135

33
O=C(N[C@H]1COC[C@@H]1/N=C\Oc1cn[nH]c1)c1csnn1 C11H12N6O3S
O -0.960 2.029 -2.721
C -0.421 1.066 -2.198
N -0.706 0.615 -0.963
C -1.565 1.377 -0.081
C -3.029 1.492 -0.543
O -3.839 1.162 0.588
C -3.025 1.265 1.742
C -1.686 0.711 1.289
N -0.596 1.055 2.180
C 0.423 0.317 2.185
O 0.567 -0.779 1.375
C 1.676 -1.562 1.601
C 2.141 -2.095 2.816
N 3.218 -2.847 2.610
N 3.419 -2.795 1.286
C 2.522 -2.031 0.624
C 0.631 0.290 -2.913
C 1.029 0.518 -4.204
S 2.260 -0.568 -4.558
N 2.214 -1.271 -3.031
N 1.315 -0.715 -2.296
H -0.145 -0.130 -0.578
H -1.142 2.375 0.051
H -3.250 2.502 -0.886
H -3.251 0.789 -1.343
H -3.489 0.691 2.540
H -2.902 2.304 2.067
H -1.780 -0.370 1.148
H 1.272 0.513 2.832
H 1.744 -1.971 3.808
H 4.186 -3.307 0.893
H 2.531 -1.889 -0.441
H 0.639 1.259 -4.880

**O=C(N[C@H]1COC[C@H]1S)c1ccnnc1/C=N/O, C10H12N4O3S**

Rotational constants (GHz): 0.702, 0.242, 0.199

30
O=C(N[C@H]1COC[C@H]1S)c1ccnnc1/C=N/O C10H12N4O3S
O -0.046 1.370 1.898
C 0.365 0.489 1.156
N 0.246 0.539 -0.184
C -0.457 1.623 -0.813
C -0.002 1.844 -2.254
O -1.104 2.430 -2.936
C -2.225 2.503 -2.059
C -1.977 1.468 -0.973
S -2.482 -0.166 -1.593
C 1.133 -0.668 1.770
C 1.779 -0.335 2.949
C 2.489 -1.308 3.633
N 2.543 -2.580 3.240
N 1.902 -2.927 2.141
C 1.240 -2.025 1.391
C 0.646 -2.727 0.240
N 0.306 -2.136 -0.835
O -0.213 -3.016 -1.769
H 0.405 -0.314 -0.713
H -0.288 2.517 -0.213
H 0.862 2.505 -2.315
H 0.248 0.891 -2.728
H -2.287 3.498 -1.608
H -3.128 2.322 -2.638
H -2.514 1.686 -0.054
H -2.202 -0.845 -0.475
H 1.704 0.676 3.320
H 3.027 -1.084 4.543
H 0.557 -3.804 0.343
H -0.531 -2.429 -2.463

**O=C(N[C@H]1COC[C@H]1S)c1ccnnc1/C=N\O, C10H12N4O3S**

Rotational constants (GHz): 0.684, 0.286, 0.261

30
O=C(N[C@H]1COC[C@H]1S)c1ccnnc1/C=N\O C10H12N4O3S
O -0.239 2.284 -1.021
C 0.262 1.344 -0.423
N 0.170 0.059 -0.809
C -0.710 -0.361 -1.870
C -0.235 -1.703 -2.399
O -0.591 -2.617 -1.367
C -1.867 -2.213 -0.855
C -2.105 -0.777 -1.361
S -2.844 0.221 -0.051
C 1.095 1.584 0.807
C 1.972 2.650 0.796
C 2.724 2.884 1.939
N 2.612 2.162 3.052
N 1.732 1.170 3.090
C 1.009 0.864 2.007
C 0.032 -0.228 2.288
N 0.110 -1.454 1.953
O 1.255 -1.705 1.173
H 0.623 -0.655 -0.251
H -0.766 0.426 -2.617
H 0.841 -1.756 -2.543
H -0.743 -1.950 -3.336
H -2.643 -2.891 -1.209
H -1.815 -2.259 0.233
H -2.781 -0.791 -2.215
H -2.909 1.363 -0.745
H 2.054 3.277 -0.080
H 3.445 3.688 1.986
H -0.825 0.010 2.904
H 1.136 -2.627 0.924